# Conformers (calculated, gas phase, atoms numbered as in the SMILES, hydrogens last, from a machine-learned potential, ±0.004 eV)

## C[C@@H](c1ccc2nnccc2c1)[C@H]1C[C@H]2CCCCC[C@H]2C1

conformer: shape | relative energy (eV)
1: C1-C2-C3-C4 61°; C1-C2-C13-C14 61° | 0.000
2: C1-C2-C3-C4 -127°; C1-C2-C13-C14 60° | 0.026
3: C1-C2-C3-C4 -143°; C1-C2-C13-C14 176° | 0.052
4: C1-C2-C3-C4 44°; C1-C2-C13-C14 173° | 0.056
5: C1-C2-C3-C4 47°; C1-C2-C13-C14 -58° | 0.090

## C[C@@H](c1ccc2nncnc2c1)C1COCOC1

1: C1-C2-C3-C4 64°; C1-C2-C13-C14 59°; C2 on C13 equatorial | 0.000
2: C1-C2-C3-C4 58°; C1-C2-C13-C14 176°; C2 on C13 axial | 0.002
3: C1-C2-C3-C4 -138°; C1-C2-C13-C14 172°; C2 on C13 equatorial | 0.070
4: C1-C2-C3-C4 47°; C1-C2-C13-C14 170°; C2 on C13 equatorial | 0.071
5: C1-C2-C3-C4 37°; C1-C2-C13-C14 58°; C2 on C13 axial | 0.097

## C[C@@H](c1cccc(C(=O)N[C@@H]2CCOCN2)c1)C(F)F

1: C1-C2-C3-C4 54°; C6-C7-C8-O9 159°; C7-C8-N10-C11 -173°; C8-N10-C11-C12 -72°; C1-C2-C18-F19 56°; N10 on C11 equatorial | 0.000
2: C1-C2-C3-C4 53°; C6-C7-C8-O9 159°; C7-C8-N10-C11 176°; C8-N10-C11-C12 69°; C1-C2-C18-F19 178°; N10 on C11 equatorial; hydrogen bond N16-H···O9 2.25 Å | 0.042
3: C1-C2-C3-C4 59°; C6-C7-C8-O9 163°; C7-C8-N10-C11 177°; C8-N10-C11-C12 -90°; C1-C2-C18-F19 63°; N10 on C11 equatorial | 0.061
4: C1-C2-C3-C4 -128°; C6-C7-C8-O9 25°; C7-C8-N10-C11 175°; C8-N10-C11-C12 -80°; C1-C2-C18-F19 -64°; N10 on C11 equatorial | 0.067
5: C1-C2-C3-C4 -124°; C6-C7-C8-O9 160°; C7-C8-N10-C11 177°; C8-N10-C11-C12 -90°; C1-C2-C18-F19 63°; N10 on C11 equatorial | 0.079

## C[C@@H](c1cccc(C(=O)N[C@H]2CCOCN2)c1)C(F)F

1: C1-C2-C3-C4 50°; C6-C7-C8-O9 19°; C7-C8-N10-C11 172°; C8-N10-C11-C12 73°; C1-C2-C18-F19 -64°; N10 on C11 axial | 0.000
2: C1-C2-C3-C4 -141°; C6-C7-C8-O9 -160°; C7-C8-N10-C11 173°; C8-N10-C11-C12 73°; C1-C2-C18-F19 -67°; N10 on C11 axial | 0.002
3: C1-C2-C3-C4 34°; C6-C7-C8-O9 12°; C7-C8-N10-C11 -179°; C8-N10-C11-C12 175°; C1-C2-C18-F19 173°; N10 on C11 axial | 0.038
4: C1-C2-C3-C4 59°; C6-C7-C8-O9 159°; C7-C8-N10-C11 -179°; C8-N10-C11-C12 74°; C1-C2-C18-F19 63° | 0.110
5: C1-C2-C3-C4 -130°; C6-C7-C8-O9 -159°; C7-C8-N10-C11 177°; C8-N10-C11-C12 83°; C1-C2-C18-F19 174° | 0.114

## C[C@@H](c1cccc(C(C)(C)C)c1)c1cn[nH]n1

1: C1-C2-C3-C4 -105°; C6-C7-C8-C9 -3°; C1-C2-C13-C14 156° | 0.000
2: C1-C2-C3-C4 -104°; C6-C7-C8-C9 60°; C1-C2-C13-C14 153° | 0.002
3: C1-C2-C3-C4 73°; C6-C7-C8-C9 -2°; C1-C2-C13-C14 162° | 0.012
4: C1-C2-C3-C4 75°; C6-C7-C8-C9 59°; C1-C2-C13-C14 158° | 0.016
5: C1-C2-C3-C4 -161°; C6-C7-C8-C9 120°; C1-C2-C13-C14 -107° | 0.026

## C[C@@H](c1cccc(CCO)c1)[C@H]1CCCCNC1

1: C1-C2-C3-C4 66°; C6-C7-C8-C9 81°; C7-C8-C9-O10 62°; C8-C9-O10-H30 -61°; C1-C2-C12-C13 51° | 0.000
2: C1-C2-C3-C4 65°; C6-C7-C8-C9 -95°; C7-C8-C9-O10 62°; C8-C9-O10-H30 -58°; C1-C2-C12-C13 51° | 0.002
3: C1-C2-C3-C4 62°; C6-C7-C8-C9 94°; C7-C8-C9-O10 -62°; C8-C9-O10-H30 60°; C1-C2-C12-C13 59° | 0.019
4: C1-C2-C3-C4 23°; C6-C7-C8-C9 96°; C7-C8-C9-O10 -62°; C8-C9-O10-H30 56°; C1-C2-C12-C13 -61° | 0.024
5: C1-C2-C3-C4 65°; C6-C7-C8-C9 95°; C7-C8-C9-O10 -62°; C8-C9-O10-H30 59°; C1-C2-C12-C13 56° | 0.025